Computed bond dissociation enthalpy by substituent (gas phase, 298.15 K, ±0.6 kcal/mol)

substituent: molecule | product | bond dissociation enthalpy (kcal/mol)
aminomethyl: NCCOC(=O)Cc1ccccc1 | NC[CH]OC(=O)Cc1ccccc1 + [H] | 98.7
methylthio: CSCOC(=O)Cc1ccccc1 | CS[CH]OC(=O)Cc1ccccc1 + [H] | 95.5
tert-butyl: CC(C)(C)COC(=O)Cc1ccccc1 | CC(C)(C)[CH]OC(=O)Cc1ccccc1 + [H] | 99.7
acetamido: CC(=O)NCOC(=O)Cc1ccccc1 | CC(=O)N[CH]OC(=O)Cc1ccccc1 + [H] | 99.6
hydroxymethyl: O=C(Cc1ccccc1)OCCO | O=C(Cc1ccccc1)O[CH]CO + [H] | 99.8
methoxycarbonyl: COC(=O)COC(=O)Cc1ccccc1 | COC(=O)[CH]OC(=O)Cc1ccccc1 + [H] | 93.3
chloro: O=C(Cc1ccccc1)OCCl | O=C(Cc1ccccc1)O[CH]Cl + [H] | 98.5
amino: NCOC(=O)Cc1ccccc1 | N[CH]OC(=O)Cc1ccccc1 + [H] | 97.0